Geometry (computed, isolated molecules, Å, at the energy minimum)

24
C8H14N2
C 0.09 2.11 -0.97
H -1.25 -1.52 2.13
H 1.71 0.18 0.98
H 0.46 2.63 -1.85
C -0.28 0.06 0.20
H -2.22 -1.73 -0.21
N -0.18 -1.38 0.29
H 0.53 0.98 2.01
H 0.52 -1.39 2.27
C -1.20 -2.04 -0.51
H -1.06 -1.82 -1.56
H -1.27 0.40 0.56
H -1.04 0.44 -1.83
C -0.15 0.62 -1.23
C 0.82 0.81 0.97
C -0.29 -1.81 1.67
N 1.91 -0.41 -2.50
C 1.07 2.12 0.21
H -0.20 -2.90 1.72
H -1.12 -3.11 -0.37
H 0.93 3.00 0.83
H -0.86 2.56 -0.69
C 0.99 0.02 -1.93
H 2.10 2.15 -0.16
SMILES: CN(C)[C@H]1CCC[C@H]1C#N

25
C7H16N2
H 1.45 -0.67 2.77
C -0.33 0.19 0.08
H 1.96 -0.44 -0.80
H 1.34 1.28 0.98
H -1.70 -0.83 -1.99
C -1.41 0.21 -2.07
H -0.46 -1.91 -0.32
C -0.87 -1.21 0.40
H 1.24 1.98 -1.11
H -1.00 0.95 0.52
C -0.34 -1.52 1.82
C 0.99 0.25 0.86
H -1.95 -1.25 0.34
H 0.21 -2.46 1.82
N 1.96 -0.62 0.20
H -1.25 0.44 -3.13
H 0.37 1.98 -2.65
C 0.27 1.81 -1.58
N -0.17 0.45 -1.35
H -0.44 2.55 -1.18
H -2.23 0.84 -1.70
H 2.89 -0.46 0.56
H 0.05 0.40 2.78
H -1.16 -1.63 2.54
C 0.58 -0.35 2.20
SMILES: CN(C)[C@H]1CCC[C@H]1N

25
C7H16N2
H -2.68 2.05 0.72
N 2.20 0.05 -0.81
H 1.68 -2.39 -1.23
N -1.08 1.00 -0.10
C 0.55 -2.21 0.66
C -0.54 2.22 -0.69
H -1.36 2.87 -0.99
H -1.46 -1.44 0.60
H 0.09 2.77 0.02
H -2.38 0.48 1.46
H -1.31 1.85 1.84
C 0.00 0.10 0.29
H 0.71 0.64 0.96
C 0.82 -0.41 -0.92
H -0.07 -2.32 -1.40
H -0.60 -1.01 2.09
H 1.48 -2.03 1.21
C -1.90 1.36 1.04
H 2.72 -0.22 -1.64
H 0.33 -0.08 -1.84
C -0.49 -1.16 1.02
H 0.22 -3.23 0.87
C 0.78 -1.94 -0.83
H 0.05 1.99 -1.57
H 2.24 1.06 -0.76
SMILES: CN(C)[C@H]1CCC[C@@H]1N

24
C7H15NS
C 1.55 -1.39 1.13
C 0.33 -1.24 2.05
H 0.62 -0.92 3.05
H -0.83 0.63 2.01
H -1.01 2.63 -0.19
C -0.59 -0.22 1.36
H -2.20 2.07 -1.38
H -2.23 1.42 0.26
H -1.53 -0.68 1.07
H 1.97 -2.39 1.14
H 0.85 1.05 0.38
H 1.87 -0.69 -0.91
H 2.35 -0.70 1.44
C -1.58 1.76 -0.54
C 0.16 0.23 0.10
C 1.05 -0.96 -0.24
H -0.18 -2.20 2.16
N -0.71 0.68 -0.98
H 0.77 1.92 -1.86
S 0.11 -2.33 -1.00
C 0.07 1.11 -2.12
H -0.86 -1.54 -1.50
H 0.64 0.28 -2.53
H -0.60 1.48 -2.90
SMILES: CN(C)[C@H]1CCC[C@H]1S

25
C7H14N2O2
H -0.91 0.61 -2.71
H -2.77 0.63 -1.33
H 2.50 -1.79 1.30
C 1.87 -1.50 0.47
C -0.16 -0.36 -0.09
C 0.04 -1.54 1.98
C 0.46 0.63 -1.09
H 1.20 0.18 -1.74
N 0.73 -0.75 0.98
H -0.45 -1.23 -0.70
H -1.18 1.03 1.18
O 0.55 2.57 0.21
H -2.27 2.13 -0.56
H -0.53 2.23 -2.16
N 1.21 1.69 -0.34
O 2.42 1.62 -0.32
C -0.74 1.22 -1.83
C -1.93 1.14 -0.85
H -0.41 -2.45 1.56
H 0.75 -1.83 2.76
H 2.46 -0.88 -0.20
C -1.44 0.35 0.37
H -2.18 -0.35 0.74
H 1.55 -2.41 -0.06
H -0.75 -0.95 2.45
SMILES: CN(C)[C@H]1CCC[C@H]1[N+](=O)[O-]

25
C7H14N2O2
H -0.28 0.92 -1.93
C 2.39 0.25 -0.93
H -2.33 2.10 -1.19
N -1.25 -0.85 1.79
C 1.77 -1.54 0.50
C 0.20 0.21 0.05
O -1.19 -1.99 2.23
H -0.95 -1.65 -0.09
H 0.50 0.68 0.99
H 0.31 2.20 -0.86
H 0.97 -2.21 0.81
C -1.74 1.54 -0.46
H -1.76 2.08 0.48
H -2.50 -0.33 -1.23
H 2.78 0.87 -0.10
C -2.25 0.12 -0.26
H 3.19 -0.38 -1.30
H 2.16 -1.03 1.39
H -3.14 0.05 0.37
N 1.28 -0.59 -0.50
H 2.57 -2.14 0.06
O -1.46 0.14 2.47
C -0.30 1.31 -0.90
H 2.08 0.91 -1.73
C -1.06 -0.65 0.32
SMILES: CN(C)[C@H]1CCC[C@@H]1[N+](=O)[O-]